**Enthalpies of homolysis of COC(=O)N1CCN(S)CC1, calculated (isolated molecules, 298.15 K, from a machine-learned potential, ±2 kJ/mol)**

bond	radicals formed	enthalpy of homolysis (kJ/mol)
C-H	[CH2]OC(=O)N1CCN(S)CC1 + [H]	415
C-O	C[O] + O=[C]N1CCN(S)CC1	411
C-N	CO[C]=O + SN1CC[N]CC1	408
C-H	COC(=O)N1C[CH]N(S)CC1 + [H]	398
C-H	COC(=O)N1[CH]CN(S)CC1 + [H]	395
C-O	[CH3] + [O]C(=O)N1CCN(S)CC1	358
S-H	COC(=O)N1CCN([S])CC1 + [H]	297
N-S	COC(=O)N1CC[N]CC1 + [SH]	263